Bonds broken and formed (computed, gas phase, 298.15 K, bond dissociation enthalpies in kcal/mol, from a machine-learned potential, ±0.6 kcal/mol)

NC(=O)COC(=O)C(O)Cc1ccccc1 + [H][H] → NC(=O)COC(=O)CCc1ccccc1 + O
Broken: C-O in NC(=O)COC(=O)C(O)Cc1ccccc1 91.0, H-H in [H][H] 104.1
Formed: C-H in NC(=O)COC(=O)CCc1ccccc1 95.5, O-H in O 118.6
ΔH = 195.1 - 214.1 = -19.0 kcal/mol

C[Si](C)(CC#N)c1[nH]nnc1Nc1ccccc1C(N)=O + CCl → C + C[Si](C)(CC#N)c1[nH]nnc1Nc1c(Cl)cccc1C(N)=O
Broken: H-C in C[Si](C)(CC#N)c1[nH]nnc1Nc1ccccc1C(N)=O 113.2, C-Cl in CCl 83.6
Formed: H-C in C 104.7, C-Cl in C[Si](C)(CC#N)c1[nH]nnc1Nc1c(Cl)cccc1C(N)=O 93.7
ΔH = 196.8 - 198.4 = -1.6 kcal/mol

NCC(=O)OCC(N)=O + [H][H] → NC=O + COC(=O)CN
Broken: C-C in NCC(=O)OCC(N)=O 85.8, H-H in [H][H] 104.1
Formed: C-H in NC=O 93.8, C-H in COC(=O)CN 99.5
ΔH = 189.9 - 193.3 = -3.4 kcal/mol